Tautomeric equilibria (calculated, gas phase, 298.15 K, machine-learned potential, ±4 kJ/mol)

tautomer A	tautomer B	ΔH (A to B) (kJ/mol)	ΔG (A to B) (kJ/mol)
c1ccc2c(Nc3ccnc4c3CCC4)ccnc2c1	c1ccc2c(N=c3cc[nH]c4c3CCC4)ccnc2c1	40	38
c1ccc2c(Nc3ccnc4c3CCC4)ccnc2c1	c1ccc2c(=Nc3ccnc4c3CCC4)cc[nH]c2c1	21	20